Bonds broken and formed, computed (isolated molecules, 298.15 K, bond dissociation enthalpies in kcal/mol, from a machine-learned potential, ±0.5 kcal/mol)

CC#CC(O)C(=O)CS + N → CC#CN + O=C(CO)CS: ΔH 11.3 kcal/mol
  broken: C-C in CC#CC(O)C(=O)CS 103.0, N-H in N 107.2
  formed: C-N in CC#CN 118.8, C-H in O=C(CO)CS 80.1

CC#CC(O)C(C)=O + S → CC#CC(O)S + CC=O: ΔH 11.3 kcal/mol
  broken: C-C in CC#CC(O)C(C)=O 69.0, S-H in S 90.9
  formed: C-S in CC#CC(O)S 59.5, C-H in CC=O 89.1

CC#CCC(=O)C(O)c1ccc(C)cc1 + ClCl → Cl + CC#CCC(=O)C(O)c1ccc(C)cc1Cl: ΔH -28.8 kcal/mol
  broken: H-C in CC#CCC(=O)C(O)c1ccc(C)cc1 112.8, Cl-Cl in ClCl 57.8
  formed: H-Cl in Cl 103.0, C-Cl in CC#CCC(=O)C(O)c1ccc(C)cc1Cl 96.4

CC(=O)C(N)O + C → CC(N)O + CC=O: ΔH 9.5 kcal/mol
  broken: C-C in CC(=O)C(N)O 81.1, C-H in C 104.7
  formed: C-C in CC(N)O 87.2, C-H in CC=O 89.1

CC(=O)C(O)C#N + CCl → C + N#CC(O)C(=O)CCl: ΔH 1.2 kcal/mol
  broken: H-C in CC(=O)C(O)C#N 96.4, C-Cl in CCl 83.6
  formed: H-C in C 104.7, C-Cl in N#CC(O)C(=O)CCl 74.1